**Bond dissociation enthalpy by substituent (computed, isolated molecules, 298.15 K, machine-learned potential, ±0.6 kcal/mol)**

substituent: molecule; product; bond dissociation enthalpy (kcal/mol)
vinyl: C=CCC(O)CCc1ccccc1; C=C[CH]C(O)CCc1ccccc1 + [H]; 87.1
phenyl: OC(CCc1ccccc1)Cc1ccccc1; OC([CH]c1ccccc1)CCc1ccccc1 + [H]; 89.6
ethynyl: C#CCC(O)CCc1ccccc1; C#C[CH]C(O)CCc1ccccc1 + [H]; 91.1
formyl: O=CCC(O)CCc1ccccc1; O=C[CH]C(O)CCc1ccccc1 + [H]; 92.5
dimethylamino: CN(C)CC(O)CCc1ccccc1; CN(C)[CH]C(O)CCc1ccccc1 + [H]; 93.4
acetyl: CC(=O)CC(O)CCc1ccccc1; CC(=O)[CH]C(O)CCc1ccccc1 + [H]; 94.0
amino: NCC(O)CCc1ccccc1; N[CH]C(O)CCc1ccccc1 + [H]; 94.1
cyano: N#CCC(O)CCc1ccccc1; N#C[CH]C(O)CCc1ccccc1 + [H]; 94.4
carbamoyl: NC(=O)CC(O)CCc1ccccc1; NC(=O)[CH]C(O)CCc1ccccc1 + [H]; 94.6
methylthio: CSCC(O)CCc1ccccc1; CS[CH]C(O)CCc1ccccc1 + [H]; 94.9
hydroxy: OCC(O)CCc1ccccc1; O[CH]C(O)CCc1ccccc1 + [H]; 95.0
methoxycarbonyl: COC(=O)CC(O)CCc1ccccc1; COC(=O)[CH]C(O)CCc1ccccc1 + [H]; 95.8
mercapto: OC(CS)CCc1ccccc1; OC([CH]S)CCc1ccccc1 + [H]; 95.9
carboxy: O=C(O)CC(O)CCc1ccccc1; O=C(O)[CH]C(O)CCc1ccccc1 + [H]; 96.5
cyclopropyl: OC(CCc1ccccc1)CC1CC1; OC([CH]C1CC1)CCc1ccccc1 + [H]; 96.5
methoxy: COCC(O)CCc1ccccc1; CO[CH]C(O)CCc1ccccc1 + [H]; 97.0
acetamido: CC(=O)NCC(O)CCc1ccccc1; CC(=O)N[CH]C(O)CCc1ccccc1 + [H]; 97.4
tert-butyl: CC(C)(C)CC(O)CCc1ccccc1; CC(C)(C)[CH]C(O)CCc1ccccc1 + [H]; 98.1
nitro: O=[N+]([O-])CC(O)CCc1ccccc1; O=[N+]([O-])[CH]C(O)CCc1ccccc1 + [H]; 98.2
methyl: CCC(O)CCc1ccccc1; C[CH]C(O)CCc1ccccc1 + [H]; 98.8
ethyl: CCCC(O)CCc1ccccc1; CC[CH]C(O)CCc1ccccc1 + [H]; 99.1
aminomethyl: NCCC(O)CCc1ccccc1; NC[CH]C(O)CCc1ccccc1 + [H]; 99.2
isopropyl: CC(C)CC(O)CCc1ccccc1; CC(C)[CH]C(O)CCc1ccccc1 + [H]; 99.2
chloro: OC(CCl)CCc1ccccc1; OC([CH]Cl)CCc1ccccc1 + [H]; 99.4
acetoxy: CC(=O)OCC(O)CCc1ccccc1; CC(=O)O[CH]C(O)CCc1ccccc1 + [H]; 99.4
bromo: OC(CBr)CCc1ccccc1; OC([CH]Br)CCc1ccccc1 + [H]; 100.6
benzyl: OC(CCc1ccccc1)CCc1ccccc1; OC([CH]Cc1ccccc1)CCc1ccccc1 + [H]; 100.7
methylsulfonyl: CS(=O)(=O)CC(O)CCc1ccccc1; CS(=O)(=O)[CH]C(O)CCc1ccccc1 + [H]; 101.2
fluoro: OC(CF)CCc1ccccc1; OC([CH]F)CCc1ccccc1 + [H]; 101.6
hydroxymethyl: OCCC(O)CCc1ccccc1; OC[CH]C(O)CCc1ccccc1 + [H]; 101.7
H: CC(O)CCc1ccccc1; [CH2]C(O)CCc1ccccc1 + [H]; 102.0
trifluoromethyl: OC(CCc1ccccc1)CC(F)(F)F; OC([CH]C(F)(F)F)CCc1ccccc1 + [H]; 103.2